Reaction enthalpies from bond strengths, computed (isolated molecules, 298.15 K, bond dissociation enthalpies in kJ/mol, ±1.9 kJ/mol)

C=CC[Si](C)(C)C + hydrogen peroxide (OO) -> C=C(O)C[Si](C)(C)C + water (O): ΔH -295 kJ/mol
  broken: C-H in C=CC[Si](C)(C)C 447, O-O in hydrogen peroxide (OO) 210
  formed: C-O in C=C(O)C[Si](C)(C)C 456, H-O in water (O) 496

CC#CC=CC + methane (C) -> CC#CC=CCC + hydrogen ([H][H]): ΔH 55 kJ/mol
  broken: C-H in CC#CC=CC 350, C-H in methane (C) 438
  formed: C-C in CC#CC=CCC 298, H-H in hydrogen ([H][H]) 435